Computed reaction thermochemistry (isolated molecules, 298.15 K, ±0.03 eV)

reaction	type	ΔH (eV)
O=[N+]([O-])c1ncsc1-c1ccncc1 + water (O) = c1cc(-c2cncs2)ccn1 + nitric acid (O[N+](=O)[O-])	reverse of the nitration of the aromatic ring with nitric acid	0.980
O=[N+]([O-])c1ncsc1-c1ccccc1 + water (O) = c1ccc(-c2cncs2)cc1 + nitric acid (O[N+](=O)[O-])	reverse of the nitration of the aromatic ring with nitric acid	1.016
O=[N+]([O-])c1csc(-c2cncs2)c1 + water (O) = c1csc(-c2cncs2)c1 + nitric acid (O[N+](=O)[O-])	reverse of the nitration of the aromatic ring with nitric acid	1.221
C#Cc1cc(Cl)c(C#C)s1 + hydrogen chloride (Cl) = C#Cc1ccc(C#C)s1 + chlorine (ClCl)	reverse of the chlorination of the aromatic ring	1.170
C#Cc1sc(C#N)cc1Cl + hydrogen chloride (Cl) = C#Cc1ccc(C#N)s1 + chlorine (ClCl)	reverse of the chlorination of the aromatic ring	1.137
C=Cc1ccc(C(=O)O)s1 = C#Cc1ccc(C(=O)O)s1 + hydrogen ([H][H])	reverse of the hydrogenation of the C#C bond to C=C	1.852
C#Cc1sc(C(C)(C)C)cc1[N+](=O)[O-] + water (O) = C#Cc1ccc(C(C)(C)C)s1 + nitric acid (O[N+](=O)[O-])	reverse of the nitration of the aromatic ring with nitric acid	1.162
C#Cc1sc(S)cc1Cl + hydrogen chloride (Cl) = C#Cc1ccc(S)s1 + chlorine (ClCl)	reverse of the chlorination of the aromatic ring	1.177
acetylene (C#C) + Cc1ccc([N+](=O)[O-])s1 = C#Cc1ccc([N+](=O)[O-])s1 + methane (C)	reverse of the exchange of groups with methane	-0.264
BrCCc1ccc(Br)s1 = C=Cc1ccc(Br)s1 + hydrogen bromide (Br)	reverse of the addition of hydrogen bromide to the C=C bond	0.587
N#Cc1ccc(CCCl)s1 = C=Cc1ccc(C#N)s1 + hydrogen chloride (Cl)	reverse of the addition of hydrogen chloride to the C=C bond	0.491
CCc1ccc(C(=O)OC)s1 = C=Cc1ccc(C(=O)OC)s1 + hydrogen ([H][H])	reverse of the hydrogenation of the C=C bond	1.193